## Conformers (computed, isolated molecules, atoms numbered as in the SMILES, hydrogens last, ±0.4 kJ/mol)

### NS(=O)(=O)[C@@H]1CC[C@@H]2CCC[C@@H]2C1

conformer,shape,energy above the lowest (kJ/mol)
1,H14-N1-S2-O3 3°; N1-S2-C5-C6 63°; S2 on C5 equatorial; C9 on C8 axial; C11 on C12 equatorial,0.00
2,H14-N1-S2-O3 129°; N1-S2-C5-C6 -62°; S2 on C5 equatorial; C9 on C8 axial; C11 on C12 equatorial,0.22
3,H14-N1-S2-O3 5°; N1-S2-C5-C6 -176°; S2 on C5 equatorial; C9 on C8 axial; C11 on C12 equatorial,0.26
4,H14-N1-S2-O3 9°; N1-S2-C5-C6 -64°,10.79
5,H14-N1-S2-O3 -126°; N1-S2-C5-C6 -177°,11.04

### NS(=O)(=O)[C@@H]1CC[C@H]2CCC[C@@H]2C1

conformer,shape,energy above the lowest (kJ/mol)
1,H14-N1-S2-O3 -3°; N1-S2-C5-C6 63°; S2 on C5 equatorial; C9 on C8 equatorial; C11 on C12 equatorial,0.00
2,H14-N1-S2-O3 130°; N1-S2-C5-C6 -175°; S2 on C5 equatorial; C9 on C8 equatorial; C11 on C12 equatorial,0.42
3,H14-N1-S2-O3 127°; N1-S2-C5-C6 -61°; S2 on C5 equatorial; C9 on C8 equatorial; C11 on C12 equatorial,0.43
4,H14-N1-S2-O3 -7°; N1-S2-C5-C6 -171°,27.80
5,H14-N1-S2-O3 -128°; N1-S2-C5-C6 -59°,29.31